Reaction enthalpies from bond strengths, calculated (gas phase, 298.15 K, bond dissociation enthalpies in kJ/mol, ±3 kJ/mol)

CC(=O)Oc1cccc(C(=O)NCC(=O)O)c1 + CCl (chloromethane) -> COC(C)=O (methyl acetate) + O=C(O)CNC(=O)c1cccc(Cl)c1; broken O-C in CC(=O)Oc1cccc(C(=O)NCC(=O)O)c1 418.4, C-Cl in CCl (chloromethane) 349.7; formed O-C in COC(C)=O (methyl acetate) 364.8, C-Cl in O=C(O)CNC(=O)c1cccc(Cl)c1 404.2; ΔH 768.1 - 769.0 = -0.9 kJ/mol

CC(=O)Oc1cccc(C(=O)NCCN)c1 + C (methane) -> Cc1cccc(C(=O)NCCN)c1 + CC(=O)O (acetic acid); broken C-O in CC(=O)Oc1cccc(C(=O)NCCN)c1 418.6, C-H in C (methane) 438.0; formed C-C in Cc1cccc(C(=O)NCCN)c1 432.2, O-H in CC(=O)O (acetic acid) 457.3; ΔH 856.6 - 889.5 = -32.9 kJ/mol